# Vibrations, computed (isolated molecules, harmonic)

## Fc1[nH]ccc1Cl, C4H3ClFN

Harmonic vibrations (cm^-1): 202, 215, 283, 399, 417, 541, 613, 639, 696, 704, 850, 902, 1052, 1092, 1169, 1233, 1306, 1426, 1518, 1529, 1672, 3270, 3290, 3692
Zero-point energy: 171.7 kJ/mol
Entropy at 298.15 K (vibrations below 60 cm^-1 counted as 60): 327.6 J/(mol K)
Rotational constants (GHz): 3.607, 2.004, 1.288

## CC(C)(c1ccc(CCO)cc1)c1cccc(C=O)c1, C18H20O2

Harmonic vibrations (cm^-1): 21, 26, 36, 59, 83, 110, 121, 135, 166, 196, 204, 237, 275, 293, 306, 323, 333, 337, 350, 362, 377, 416, 432, 447, 450, 479, 497, 576, 580, 612, 649, 658, 677, 713, 752, 759, 809, 813, 841, 857, 885, 919, 933, 938, 953, 958, 961, 973, 990, 1002, 1015, 1022, 1029, 1039, 1052, 1092, 1106, 1115, 1133, 1135, 1182, 1188, 1198, 1209, 1212, 1225, 1236, 1276, 1286, 1312, 1325, 1350, 1353, 1364, 1386, 1400, 1416, 1421, 1424, 1443, 1473, 1484, 1491, 1499, 1513, 1515, 1516, 1518, 1551, 1615, 1634, 1649, 1661, 1753, 2928, 3009, 3034, 3037, 3044, 3098, 3108, 3112, 3116, 3119, 3121, 3165, 3166, 3171, 3176, 3181, 3202, 3203, 3210, 3811
Zero-point energy: 883.5 kJ/mol
Entropy at 298.15 K (vibrations below 60 cm^-1 counted as 60): 582.2 J/(mol K)
Rotational constants (GHz): 0.612, 0.173, 0.157